Enthalpies of isomers of C12H19NO, calculated (gas phase, 298.15 K, ±3 kJ/mol):

{"isomer": "COc1ccc([C@@H](N)CC(C)C)cc1", "enthalpy_above_the_lowest_of_these_kj_per_mol": 0.0}
{"isomer": "C(#C[C@@H]1CCCN1)[C@@H]1CCCCOC1", "enthalpy_above_the_lowest_of_these_kj_per_mol": 203.8}